Geometry (computed, isolated molecules, Å, at the energy minimum)

35
C16H14N4O
N -1.916 2.614 -2.235
C -0.657 2.381 1.320
H -2.749 4.276 -3.112
C 0.718 -0.509 1.401
H 1.359 2.564 0.552
C -2.320 3.883 -2.200
C 0.883 -1.889 0.836
H -0.660 3.191 2.050
H 1.239 1.801 2.147
C -0.929 0.684 -1.182
C 1.991 -2.241 0.066
N -2.249 4.715 -1.166
C 0.098 -4.166 0.757
N 0.868 0.555 0.554
H 3.019 -3.834 -0.947
H -0.881 -2.583 1.828
C -0.050 -2.859 1.195
H 1.161 1.208 -1.392
C 0.779 1.874 1.166
C 2.159 -3.550 -0.359
H -1.651 4.862 0.799
C -1.385 2.113 -1.115
H -0.628 -4.922 1.020
H -1.259 1.575 1.745
C 0.554 0.469 -0.866
H -1.132 0.334 -2.193
N 1.490 -6.954 -0.843
O 0.506 -0.371 2.596
H -1.521 0.072 -0.494
C -1.260 2.891 0.043
C 1.203 -4.512 -0.023
C 1.363 -5.864 -0.475
C -1.717 4.199 -0.056
H 0.842 -0.511 -1.231
H 2.730 -1.493 -0.186
SMILES: N#Cc1ccc(C(=O)N2CCc3cncnc3CC2)cc1

25
C6H15N2OP
H 1.708 1.579 1.110
H -1.006 -2.471 -0.153
O 0.982 -0.868 1.269
H -0.012 1.977 3.135
C -0.743 1.459 2.515
H -2.815 1.249 0.235
P -0.618 2.059 0.791
H 2.399 1.836 -1.147
N 0.939 -0.728 -0.993
H 1.288 -2.381 -2.175
H 0.911 -0.075 -1.759
H -1.208 -2.198 -1.890
H 1.449 -2.640 -0.438
C -0.583 -2.675 -1.136
C 0.989 -0.196 0.245
C -1.807 0.924 -0.024
N 1.399 1.895 -1.002
H 1.146 2.874 -1.028
H -0.605 -3.752 -1.301
H -1.699 0.990 -1.105
H -0.572 0.386 2.581
H -1.676 -0.111 0.292
C 1.027 1.320 0.293
C 0.845 -2.159 -1.205
H -1.737 1.705 2.890
SMILES: CCNC(=O)[C@@H](N)P(C)C

32
C9H18N2O3
H -2.074 0.950 -0.202
H 1.058 0.688 -0.099
H -0.442 2.720 -0.341
C 1.367 0.821 -1.136
H 1.647 -0.155 -1.532
C -0.975 0.530 -1.990
C 0.252 1.450 -1.965
H 1.590 2.276 -3.452
H 0.731 3.484 -1.404
H -1.968 -2.915 1.369
H 0.988 0.665 -3.849
O -0.643 -1.832 -0.447
H 2.249 1.464 -1.143
H -0.704 -0.431 -2.425
H -0.933 3.271 -1.951
H -1.748 0.979 -2.617
N -0.281 -2.231 2.336
O -1.864 -0.867 1.200
O -0.522 -1.259 4.370
H -0.067 2.072 -4.022
H 1.927 -2.057 4.709
C -0.125 2.809 -1.381
C -1.642 -2.065 1.960
H -2.237 -1.939 2.856
C 0.202 -1.732 3.517
H 2.156 -2.540 3.011
C 1.698 -1.811 3.677
H 2.117 -0.829 3.463
N -1.542 0.252 -0.689
C -1.291 -0.894 -0.026
C 0.717 1.625 -3.408
H 0.359 -2.501 1.610
SMILES: CC(=O)NCOC(=O)NCC(C)(C)C

18
C6H9NO2
H -0.589 1.145 2.686
H -1.957 -0.646 1.566
H 0.936 0.307 2.110
O 0.952 -1.986 0.867
H -1.357 1.354 0.328
H 0.815 1.443 -3.685
N 1.224 1.400 -2.767
H 1.355 0.041 -0.436
C -0.517 0.696 0.508
C -0.102 0.545 1.933
O -1.117 -2.843 0.863
H 1.944 0.696 -2.726
C 0.465 0.639 -0.589
C -0.237 -1.827 0.998
C -0.916 -0.556 1.304
H -0.587 -3.623 0.660
C 0.290 1.309 -1.732
H -0.602 1.905 -1.888
SMILES: N/C=C/[C@@H]1C[C@@H]1C(=O)O

18
C6H9NO2
H -3.832 2.063 0.337
C -2.192 1.439 -0.288
O -2.996 1.794 0.737
H 1.236 1.450 -0.289
O -2.554 1.486 -1.438
H 3.447 -2.385 0.697
H -0.689 1.030 1.236
H 2.427 -0.497 -0.198
C -0.871 0.985 0.175
N 2.540 -2.152 1.064
C 1.818 -1.251 0.283
C -0.242 -0.174 -0.591
H -0.869 -0.514 -1.406
C 0.487 -1.218 0.161
C 0.298 1.200 -0.760
H -0.110 -1.991 0.635
H 0.074 1.713 -1.682
H 2.028 -2.978 1.326
SMILES: N/C=C/[C@@H]1C[C@H]1C(=O)O

18
C6H9NO2
C -0.490 1.445 0.933
O 1.184 -0.842 -2.472
C -0.027 0.935 2.083
H 1.031 -0.650 1.371
C 0.569 -1.261 -1.524
H -0.841 0.804 -2.468
C -1.112 0.648 -1.435
O 0.770 -2.501 -1.020
C -0.439 -0.515 -0.753
H -2.146 0.816 -1.175
H -0.996 -1.077 -0.019
N 0.912 -0.079 2.192
H -1.170 2.283 0.980
H 0.879 1.238 -0.784
H 0.862 -0.623 3.035
H 1.448 -2.907 -1.576
C -0.087 0.932 -0.398
H -0.345 1.355 3.028
SMILES: N/C=C\[C@@H]1C[C@H]1C(=O)O